Geometry of C#Cc1c(N(C)C2CCCC2)nnc2ccccc12, C16H17N3 (calculated, gas phase, Å, at the energy minimum):

36
C16H17N3
C -0.766 -2.690 1.248
C -0.950 -3.990 1.778
C -1.595 -0.684 0.203
H 3.345 4.207 -0.457
C 1.581 2.962 -0.056
H 0.371 1.641 -2.283
C -3.623 0.852 -0.467
H 4.565 1.924 -1.198
N 0.147 0.935 -0.335
C -2.676 0.156 -0.187
C 3.500 2.150 -1.224
C -2.195 -4.556 1.770
N 0.483 -2.157 1.322
H -4.446 1.475 -0.715
H -0.086 -4.498 2.181
N 0.724 -0.993 0.806
H -1.078 2.253 -1.466
H -1.017 0.586 -2.039
H 3.567 2.970 0.779
H 1.684 1.113 1.007
H 1.086 3.358 -0.945
C -0.261 -0.255 0.208
C -1.857 -1.978 0.706
H 2.219 0.478 -1.835
H 3.275 2.539 -2.219
H 1.127 3.428 0.817
H -2.347 -5.548 2.172
C -3.297 -3.838 1.242
C 1.479 1.435 -0.011
C -0.432 1.384 -1.591
H 3.170 0.136 -0.408
C 2.621 0.922 -0.924
C 3.084 3.188 -0.177
H -4.277 -4.294 1.248
H -3.983 -2.032 0.325
C -3.141 -2.579 0.726

Rotational constants (GHz): 0.860, 0.223, 0.185